A distorted molecule: computed positions (Å) and forces (eV/Å, ±0.009); atoms in the order of the SMILES, hydrogens last

## Fc1ccc(/C=N\CC(F)F)cc1

Energy above the relaxed shape: 1.166 eV

21
positions, forces
F 2.170 2.677 2.608 0.983 0.736 0.728
C 1.484 2.144 1.611 -0.723 1.598 1.948
C 0.296 2.737 1.308 -2.431 -0.721 -2.418
C -0.518 2.066 0.292 -0.509 4.259 2.989
C -0.152 0.865 -0.217 -2.588 0.932 -2.534
C -1.073 0.344 -1.328 2.458 2.834 1.846
N -1.482 -0.798 -1.355 -3.201 -1.621 -3.465
C -1.241 -1.816 -0.506 2.857 -1.412 3.264
C -0.437 -2.924 -1.163 -1.132 -0.421 0.065
F 0.799 -2.563 -1.478 1.097 0.918 -0.478
F -0.295 -3.913 -0.269 -0.137 -0.781 0.797
C 1.022 0.357 0.137 3.887 -1.019 1.701
C 1.886 0.990 1.119 -0.223 -3.878 -3.257
H -0.020 3.654 1.806 0.106 -0.322 -0.287
H -1.475 2.610 0.037 1.131 -0.962 0.066
H -1.382 1.072 -2.081 0.027 -0.087 0.068
H -0.608 -1.512 0.395 -0.620 -0.399 -0.715
H -2.113 -2.283 -0.081 -0.665 -0.038 -0.256
H -0.901 -3.355 -2.040 -0.217 0.136 -0.321
H 1.371 -0.550 -0.330 0.126 -0.110 0.072
H 2.823 0.492 1.351 -0.226 0.358 0.187